Reaction thermochemistry, calculated (isolated molecules, 298.15 K, machine-learned potential, ±2 kJ/mol):

reaction: type; ΔH (kJ/mol); ΔG (kJ/mol); log10 K
- CCC(N)CC=O + C → C=O + CCC(N)CC: exchange of groups with methane; 51.0; 45.2; -7.9
- C=Cc1nnno1 + Cl → CC(Cl)c1nnno1: addition of hydrogen chloride to the C=C bond; -49.1; -5.1; 0.9
- C=CCC(C)CSC + Br → CSCC(C)CC(C)Br: addition of hydrogen bromide to the C=C bond; -79.3; -32.7; 5.7
- CSC(Br)CC=O + C → CC=O + CSC(C)Br: exchange of groups with methane; 2.9; -5.9; 1.0
- CP(C)c1csc(N)c1 + ClCl → CP(C)c1cc(N)sc1Cl + Cl: chlorination of the aromatic ring; -104.0; -101.0; 17.7
- CSC1C=C(F)C1 + BrBr → CSC1CC(F)(Br)C1Br: addition of bromine to the C=C bond; -133.1; -84.2; 14.7
- CC(=O)C1CS1 + CO → COC(C)(O)C1CS1: addition of methanol to the carbonyl group; -47.1; 10.2; -1.8